Distorted molecules, computed positions (Å) and forces (eV/Å, ±0.009). Atoms in the order of the SMILES, hydrogens last

NC(=O)c1cc(C=O)[nH]n1

Energy above the relaxed shape: 0.292 eV

Positions:
N1 1.038 -2.859 -0.545
C2 0.074 -2.150 0.164
O3 -0.737 -2.715 0.874
C4 0.067 -0.671 0.021
C5 -0.815 0.225 0.644
C6 -0.416 1.466 0.189
C7 -0.908 2.816 0.442
O8 -0.409 3.795 -0.073
N9 0.635 1.250 -0.642
N10 0.945 -0.035 -0.760
H11 1.088 -3.780 -0.502
H12 1.669 -2.255 -1.122
H13 -1.616 -0.016 1.319
H14 -1.762 2.894 1.130
H15 1.152 1.957 -1.136

Forces:
N1 -0.126 7.725 -0.628
C2 0.539 -1.588 -0.284
O3 -0.078 0.297 0.039
C4 0.226 -0.255 -0.169
C5 -0.056 -0.010 0.051
C6 0.040 -0.051 -0.031
C7 0.014 0.062 -0.008
O8 -0.020 -0.049 0.022
N9 -0.027 0.002 0.017
N10 0.036 -0.014 -0.020
H11 0.236 -4.718 0.235
H12 -0.800 -1.409 0.796
H13 0.005 0.001 -0.005
H14 0.000 0.002 -0.003
H15 0.010 0.006 -0.011

O=C(/C=C\CF)OCOC(F)(F)F

Energy above the relaxed shape: 1.223 eV

Positions:
O1 -0.988 -0.549 0.779
C2 0.156 -0.466 0.274
C3 0.534 -1.548 -0.775
C4 -0.173 -2.568 -1.042
C5 -1.604 -2.864 -0.419
F6 -2.036 -4.095 -0.933
O7 1.013 0.501 0.422
C8 0.710 1.503 1.253
O9 -0.069 2.472 0.698
C10 0.523 3.403 -0.022
F11 1.414 2.951 -0.944
F12 1.298 4.162 0.849
F13 -0.281 4.229 -0.686
H14 1.480 -1.401 -1.133
H15 0.195 -3.312 -1.696
H16 -1.570 -3.003 0.636
H17 -2.324 -2.167 -0.652
H18 1.650 1.931 1.673
H19 0.148 1.211 2.132

Forces:
O1 3.037 0.959 -0.374
C2 -5.019 -3.541 -1.372
C3 1.092 4.649 3.368
C4 -4.642 -2.634 0.844
C5 2.811 -1.953 -0.951
F6 0.158 0.226 -0.142
O7 1.779 -0.905 -1.321
C8 1.190 1.418 3.875
O9 -2.228 0.913 -1.734
C10 2.810 1.974 -0.308
F11 -0.744 -0.237 0.702
F12 -0.788 -0.273 -0.970
F13 -0.125 -0.996 1.087
H14 2.270 0.136 -1.231
H15 0.142 -0.697 -0.676
H16 0.286 0.151 0.801
H17 -1.324 1.696 -0.646
H18 -0.453 -0.262 -0.820
H19 -0.252 -0.622 -0.131

C[C@H](O)c1ccc(C#N)cc1

Energy above the relaxed shape: 0.180 eV

Positions:
C1 0.621 2.636 -0.009
C2 0.931 1.459 0.868
O3 2.300 1.291 0.862
C4 0.221 0.195 0.335
C5 0.752 -0.512 -0.725
C6 0.116 -1.616 -1.230
C7 -1.108 -2.023 -0.674
C8 -1.770 -3.210 -1.196
N9 -2.322 -4.118 -1.605
C10 -1.658 -1.315 0.376
C11 -0.990 -0.201 0.888
H12 1.032 2.470 -0.997
H13 -0.419 2.853 -0.089
H14 1.131 3.508 0.416
H15 0.563 1.636 1.915
H16 2.511 0.553 1.462
H17 1.735 -0.256 -1.090
H18 0.558 -2.205 -1.990
H19 -2.643 -1.596 0.788
H20 -1.461 0.379 1.679

Forces:
C1 1.041 0.680 0.241
C2 -1.796 -0.943 0.476
O3 1.455 -0.643 0.563
C4 -0.207 1.099 0.893
C5 0.856 -0.075 -0.056
C6 -0.872 -0.341 0.593
C7 0.200 -0.720 -0.654
C8 1.245 2.490 1.078
N9 -1.045 -1.869 -0.822
C10 -0.993 0.299 0.679
C11 -0.351 -0.086 -0.222
H12 0.009 -0.090 -0.196
H13 -0.780 -0.011 0.020
H14 -0.147 -0.060 -0.155
H15 0.159 -0.054 -0.791
H16 -0.033 0.575 -0.487
H17 -0.021 0.192 -0.139
H18 0.313 -0.363 -0.688
H19 0.741 0.065 -0.269
H20 0.225 -0.146 -0.065

COC(=O)/C=C\C(=O)CC#N

Energy above the relaxed shape: 3.740 eV

Positions:
C1 -0.889 -2.887 0.547
O2 0.156 -2.424 -0.325
C3 -0.176 -0.891 -0.432
O4 -1.137 -0.391 -0.007
C5 0.884 -0.231 -1.287
C6 0.997 1.028 -1.373
C7 0.029 2.041 -0.591
O8 -0.564 2.767 -1.310
C9 -0.138 2.152 0.752
C10 0.853 1.503 1.533
N11 1.404 0.775 2.182
H12 -0.950 -2.669 1.418
H13 -1.807 -2.907 0.091
H14 -0.615 -3.951 0.533
H15 1.654 -0.945 -1.656
H16 1.638 1.459 -2.026
H17 0.219 3.284 0.895
H18 -1.107 2.014 0.992

Forces:
C1 2.799 -6.403 -10.244
O2 -1.842 5.379 0.966
C3 3.913 -3.443 -2.162
O4 -1.827 0.556 1.212
C5 0.208 -5.866 1.266
C6 -2.577 3.794 2.931
C7 2.328 -2.806 -6.913
O8 -1.561 1.839 -1.793
C9 4.146 4.528 4.147
C10 -2.620 0.652 -1.232
N11 2.882 -2.628 2.704
H12 0.019 3.942 10.516
H13 -2.221 0.652 -1.228
H14 -0.256 -0.084 0.385
H15 -0.941 0.652 -0.261
H16 2.014 1.476 -1.623
H17 -1.504 -1.815 -0.037
H18 -2.961 -0.426 1.362

N/C=C/C=C\C=C\c1ccc(N)cc1

Energy above the relaxed shape: 10.368 eV

Positions:
N1 -3.565 3.458 -3.019
C2 -3.459 3.155 -1.797
C3 -2.809 2.223 -1.460
C4 -3.106 1.831 0.006
C5 -2.261 0.903 0.969
C6 -0.939 0.379 0.356
C7 -0.261 -0.345 1.284
C8 0.832 -1.074 1.041
C9 1.733 -0.873 0.010
C10 2.982 -1.495 -0.317
C11 3.391 -2.316 0.488
N12 4.567 -3.200 0.324
C13 3.001 -2.495 1.844
C14 1.741 -2.005 2.051
H15 -4.354 3.721 -3.560
H16 -2.923 3.006 -3.548
H17 -4.478 3.507 -1.119
H18 -1.740 1.694 -1.627
H19 -3.966 2.168 0.585
H20 -2.618 0.576 1.862
H21 -0.505 0.767 -0.424
H22 -0.636 -0.792 2.326
H23 1.204 -0.202 -0.856
H24 3.265 -1.328 -1.362
H25 5.221 -2.599 -0.384
H26 5.132 -3.259 1.062
H27 3.093 -3.243 2.468
H28 1.102 -2.072 2.873

Forces:
N1 -1.148 4.380 -5.865
C2 -11.673 7.815 1.183
C3 10.228 -12.159 10.962
C4 3.358 -3.627 3.667
C5 0.350 4.083 -9.702
C6 -5.112 -0.741 8.328
C7 -3.408 -1.340 2.643
C8 10.673 -4.010 0.062
C9 -3.113 2.406 -3.720
C10 -5.481 6.542 -6.572
C11 8.251 -8.672 8.073
N12 -0.876 3.519 -7.704
C13 -5.524 4.176 -3.319
C14 -3.600 3.437 -1.787
H15 -0.556 0.468 0.568
H16 2.052 -1.370 -2.236
H17 3.233 -0.761 -1.689
H18 -2.925 1.569 -1.110
H19 -0.227 0.360 -0.844
H20 -0.857 -0.740 2.351
H21 1.877 1.733 -4.274
H22 -0.414 1.859 -2.112
H23 1.905 -1.356 1.701
H24 0.545 -0.278 0.695
H25 -1.790 -2.312 1.712
H26 2.084 -0.205 4.118
H27 2.268 -3.814 2.830
H28 -0.117 -0.960 2.041

C=C(C)C(=C)/C=C\Cc1ccccc1

Energy above the relaxed shape: 0.162 eV

Positions:
C1 1.893 -2.172 -0.645
C2 1.163 -1.876 -1.730
C3 1.793 -1.836 -3.092
C4 -0.275 -1.566 -1.614
C5 -0.992 -1.123 -2.660
C6 -0.922 -1.790 -0.301
C7 -1.525 -0.860 0.447
C8 -1.605 0.609 0.151
C9 -0.867 1.410 1.197
C10 -1.533 2.294 2.041
C11 -0.837 3.018 3.006
C12 0.537 2.863 3.135
C13 1.211 1.981 2.297
C14 0.514 1.259 1.337
H15 1.459 -2.186 0.345
H16 2.947 -2.399 -0.733
H17 1.740 -0.835 -3.521
H18 2.944 -2.157 -3.031
H19 1.281 -2.511 -3.780
H20 -2.048 -0.922 -2.554
H21 -0.546 -0.959 -3.630
H22 -0.872 -2.803 0.084
H23 -1.951 -1.169 1.396
H24 -1.187 0.812 -0.834
H25 -2.650 0.925 0.133
H26 -2.603 2.420 1.941
H27 -1.370 3.701 3.654
H28 1.079 3.425 3.883
H29 2.282 1.856 2.392
H30 1.040 0.566 0.690

Forces:
C1 0.006 -0.009 0.042
C2 0.112 -0.043 0.013
C3 2.284 -0.639 0.119
C4 -0.002 0.020 -0.015
C5 -0.008 -0.004 0.016
C6 0.007 -0.025 -0.007
C7 -0.002 -0.009 0.012
C8 -0.020 0.006 0.012
C9 0.004 0.001 0.003
C10 0.034 -0.009 -0.003
C11 -0.048 0.016 0.006
C12 0.006 0.024 0.027
C13 0.046 -0.017 -0.017
C14 -0.006 -0.015 -0.008
H15 -0.004 0.003 -0.004
H16 -0.017 0.005 -0.003
H17 0.097 -0.020 0.007
H18 -2.577 0.725 -0.154
H19 0.093 -0.032 0.005
H20 0.002 -0.002 -0.002
H21 0.006 0.001 -0.015
H22 -0.002 0.014 0.000
H23 0.007 0.005 -0.015
H24 0.009 0.005 -0.003
H25 0.005 0.000 -0.005
H26 -0.017 0.004 0.002
H27 0.014 -0.013 -0.013
H28 -0.004 -0.007 -0.005
H29 -0.017 0.003 -0.002
H30 -0.005 0.012 0.009